Calculated electron affinities of radicals (isolated molecules, 298.15 K, machine-learned potential, ±0.4 kcal/mol):

radical,anion,electron affinity (kcal/mol)
[O]c1ccon1,[O-]c1ccon1,62.6
[S]c1cc(S)no1,[S-]c1cc(S)no1,69.6
[S]c1ccon1,[S-]c1ccon1,63.8